Bonds broken and formed, calculated (isolated molecules, 298.15 K, bond dissociation enthalpies in kJ/mol, from a machine-learned potential, ±3 kJ/mol)

O=[N+]([O-])c1ccc(C(O)C=CC2CCC2)cc1 + ClCl (chlorine) → OC(Cl)C=CC1CCC1 + O=[N+]([O-])c1ccc(Cl)cc1: ΔH -90.4 kJ/mol
  broken: C-C in O=[N+]([O-])c1ccc(C(O)C=CC2CCC2)cc1 356.7, Cl-Cl in ClCl (chlorine) 242.0
  formed: C-Cl in OC(Cl)C=CC1CCC1 284.6, C-Cl in O=[N+]([O-])c1ccc(Cl)cc1 404.5

OC(C=CC(F)F)c1cccs1 + CCl (chloromethane) → Cc1cccs1 (2-methylthiophene) + OC(Cl)C=CC(F)F: ΔH -11.7 kJ/mol
  broken: C-C in OC(C=CC(F)F)c1cccs1 371.4, C-Cl in CCl (chloromethane) 349.7
  formed: C-C in Cc1cccs1 (2-methylthiophene) 453.0, C-Cl in OC(Cl)C=CC(F)F 279.8